## Conformers (computed, isolated molecules, atoms numbered as in the SMILES, hydrogens last, from a machine-learned potential, ±0.4 kJ/mol)

### CC#C[C@H]1CC[C@H](c2ccccc2)C1

conformer: shape, relative energy (kJ/mol)
1: C6-C7-C8-C9 126°, 0.00
2: C6-C7-C8-C9 -68°, 0.44
3: C6-C7-C8-C9 121°, 0.58
4: C6-C7-C8-C9 -56°, 1.51
5: C6-C7-C8-C9 -135°, 3.92

### CC(=O)CC(=O)CCC(=O)C(=O)O

1: C1-C2-C4-C5 -82°; C2-C4-C5-O6 100°; C4-C5-C7-C8 161°; C5-C7-C8-C9 -63°; C7-C8-C9-O10 -3°; hydrogen bond O13-H···O10 2.03 Å, 0.00
2: C1-C2-C4-C5 94°; C2-C4-C5-O6 -89°; C4-C5-C7-C8 -176°; C5-C7-C8-C9 -67°; C7-C8-C9-O10 -16°; hydrogen bond O13-H···O10 2.02 Å, 1.36
3: C1-C2-C4-C5 -78°; C2-C4-C5-O6 108°; C4-C5-C7-C8 -179°; C5-C7-C8-C9 -41°; C7-C8-C9-O10 145°; hydrogen bond O13-H···O10 1.98 Å, 3.00
4: C1-C2-C4-C5 -171°; C2-C4-C5-O6 116°; C4-C5-C7-C8 -159°; C5-C7-C8-C9 66°; C7-C8-C9-O10 3°; hydrogen bond O13-H···O10 2.02 Å, 4.21
5: C1-C2-C4-C5 78°; C2-C4-C5-O6 -18°; C4-C5-C7-C8 177°; C5-C7-C8-C9 -42°; C7-C8-C9-O10 147°; hydrogen bond O13-H···O10 1.98 Å, 6.92

### O=C(Oc1cncs1)c1ccccc1

1: O1-C2-O3-C4 -1°; C2-O3-C4-C5 -179°; O1-C2-C9-C10 1°, 0.00
2: O1-C2-O3-C4 0°; C2-O3-C4-C5 0°; O1-C2-C9-C10 -1°, 6.82
3: O1-C2-O3-C4 -1°; C2-O3-C4-C5 18°; O1-C2-C9-C10 2°, 7.06
4: O1-C2-O3-C4 2°; C2-O3-C4-C5 -50°; O1-C2-C9-C10 -2°, 8.29

### C=C(C)CC(=O)C[C@H](O)Oc1ccccc1

1: C1-C2-C4-C5 -111°; C2-C4-C5-O6 4°; C4-C5-C7-C8 123°; C5-C7-C8-O9 65°; C7-C8-O9-H27 -41°; hydrogen bond O9-H···O6 1.96 Å, 0.00
2: C1-C2-C4-C5 113°; C2-C4-C5-O6 -6°; C4-C5-C7-C8 134°; C5-C7-C8-O9 62°; C7-C8-O9-H27 -45°; hydrogen bond O9-H···O6 1.94 Å, 1.21
3: C1-C2-C4-C5 -119°; C2-C4-C5-O6 -110°; C4-C5-C7-C8 -148°; C5-C7-C8-O9 -170°; C7-C8-O9-H27 -61°, 8.29
4: C1-C2-C4-C5 -120°; C2-C4-C5-O6 -120°; C4-C5-C7-C8 46°; C5-C7-C8-O9 175°; C7-C8-O9-H27 -57°, 10.51

### C=C[C@H](S/C=C/B(O)O)c1ccccc1

1: C1-C2-C3-S4 -114°; C2-C3-S4-C5 61°; C3-S4-C5-C6 170°; C5-C6-B7-O8 0°; C6-B7-O8-H22 180°, 0.00
2: C1-C2-C3-S4 -111°; C2-C3-S4-C5 -174°; C3-S4-C5-C6 -178°; C5-C6-B7-O8 -3°; C6-B7-O8-H22 179°, 2.69
3: C1-C2-C3-S4 -115°; C2-C3-S4-C5 60°; C3-S4-C5-C6 165°; C5-C6-B7-O8 -4°; C6-B7-O8-H22 -2°, 3.50

### [N-]=[N+]=NC[N+](=O)[O-]

1: N2-N3-C4-N5 -73°; N3-C4-N5-O6 -157°, 0.00
2: N2-N3-C4-N5 180°; N3-C4-N5-O6 -90°, 22.25

9
[N-]=[N+]=NC[N+](=O)[O-] conformer 1, 0.00 kJ/mol
N 2.6683 -0.2732 0.7052
N 1.6656 0.2374 0.6406
N 0.6460 0.9514 0.5938
C -0.5735 0.2275 0.4154
N -0.7310 -0.3195 -0.9938
O -1.8745 -0.5484 -1.3440
O 0.2808 -0.5300 -1.6346
H -0.6757 -0.6479 1.0566
H -1.4060 0.9027 0.5607

9
[N-]=[N+]=NC[N+](=O)[O-] conformer 2, 22.25 kJ/mol
N -1.5986 -0.8389 2.4995
N -1.0065 -0.3000 1.6992
N -0.3713 0.4064 0.9079
C 0.0595 -0.3171 -0.2790
N 0.7957 0.6907 -1.1007
O 0.1392 1.3284 -1.9053
O 1.9905 0.8032 -0.8892
H 0.7674 -1.1097 -0.0496
H -0.7759 -0.6631 -0.8827